**Isomers of C11H17N3O4, computed (isolated molecules, 298.15 K, from a machine-learned potential, ±1.2 kJ/mol)**

isomer	enthalpy above the lowest of these (kJ/mol)
CO[C@]1(O)CCC[C@H](NC(=O)c2ncc[nH]2)CO1	0
CO[C@]1(O)CCC[C@@H](NC(=O)c2ncc[nH]2)CO1	4